Conformers (computed, isolated molecules, atoms numbered as in the SMILES, hydrogens last, machine-learned potential, ±0.004 eV)

**COC(F)(F)[C@H]1CC[C@]2(O[C@H]3CCCO[C@H]3F)CC[C@@H]12**

conformer,shape,ΔE (eV)
1,C1-O2-C3-F4 55°; O2-C3-C6-C7 -168°; C8-C9-O10-C11 -57°; C9-O10-C11-C12 177°; O10 on C11 equatorial; F17 on C16 axial,0.000
2,C1-O2-C3-F4 60°; O2-C3-C6-C7 -57°; C8-C9-O10-C11 -79°; C9-O10-C11-C12 116°; O10 on C11 equatorial; F17 on C16 axial,0.016
3,C1-O2-C3-F4 56°; O2-C3-C6-C7 -176°; C8-C9-O10-C11 -101°; C9-O10-C11-C12 48°; O10 on C11 equatorial; F17 on C16 axial,0.040
4,C1-O2-C3-F4 57°; O2-C3-C6-C7 -55°; C8-C9-O10-C11 -58°; C9-O10-C11-C12 175°; O10 on C11 equatorial; F17 on C16 axial,0.042
5,C1-O2-C3-F4 56°; O2-C3-C6-C7 -57°; C8-C9-O10-C11 -100°; C9-O10-C11-C12 53°; O10 on C11 equatorial; F17 on C16 axial,0.063

**COC(F)(F)[C@H]1CC[C@]2(O[C@H]3CCCO[C@@H]3F)CC[C@@H]12**

conformer,shape,ΔE (eV)
1,C1-O2-C3-F4 -62°; O2-C3-C6-C7 -176°; C8-C9-O10-C11 -79°; C9-O10-C11-C12 117°; O10 on C11 axial; F17 on C16 axial,0.000
2,C1-O2-C3-F4 -58°; O2-C3-C6-C7 -57°; C8-C9-O10-C11 -55°; C9-O10-C11-C12 -177°; O10 on C11 axial; F17 on C16 axial,0.062
3,C1-O2-C3-F4 -60°; O2-C3-C6-C7 -172°; C8-C9-O10-C11 -76°; C9-O10-C11-C12 114°; O10 on C11 equatorial; F17 on C16 equatorial,0.097
4,C1-O2-C3-F4 -61°; O2-C3-C6-C7 -171°; C8-C9-O10-C11 -102°; C9-O10-C11-C12 63°; O10 on C11 axial; F17 on C16 axial,0.100
5,C1-O2-C3-F4 61°; O2-C3-C6-C7 63°; C8-C9-O10-C11 -76°; C9-O10-C11-C12 114°; O10 on C11 equatorial; F17 on C16 equatorial,0.113